# Molecules in contact (calculated, isolated molecules, best geometry found, against the relaxed molecules far apart, ±0.4 kJ/mol)

pair	energy gained on contact (kJ/mol)
CO[C@@H](O)Cl with CN	51
C=C with OCCO	14
CP with [H][H]	2